# Geometry, calculated (gas phase, Å, at the energy minimum)

46
C14H24N4O2SSi
H -1.929 -2.792 -3.341
C 0.285 -0.125 0.265
H 3.933 -1.682 -0.299
H 2.642 2.217 -0.223
H -2.221 0.121 -0.727
N -1.840 3.770 4.247
H -3.000 -0.470 -2.888
H 4.094 1.207 -0.330
H 2.357 0.994 2.694
C -1.137 -1.689 -1.043
C 2.609 0.010 2.298
C -0.143 1.874 1.688
N -0.400 0.604 1.348
H -0.228 1.554 -1.043
C -0.145 0.470 -1.096
N -1.983 1.687 3.381
C -1.039 2.356 2.791
H -0.148 -0.404 -3.967
H 3.677 -0.149 2.455
H 2.858 1.094 -1.576
H -2.058 -2.270 -0.896
H -2.025 0.969 -3.116
O -0.882 3.594 3.236
H -0.990 -1.690 1.120
H -1.149 0.155 1.852
H 2.421 -1.959 -1.172
O 0.708 2.598 1.202
N -0.291 -2.278 -2.078
H -1.612 -0.851 -4.833
H -0.036 -3.218 -1.802
H 2.633 -2.590 0.466
C 2.849 -1.745 -0.190
H -3.749 3.437 5.941
C -2.450 2.614 4.280
C -1.131 -0.863 -3.855
S -3.757 2.231 5.361
H 2.074 -0.742 2.880
H -0.320 -2.853 -4.076
C -1.976 -0.088 -2.848
H 0.418 -2.344 0.318
C -0.946 -2.295 -3.381
C -0.334 -1.559 0.257
C -1.456 -0.241 -1.422
C 3.016 1.235 -0.505
Si 2.201 -0.120 0.481
H 0.601 0.226 -1.853
SMILES: C[Si](C)(C)[C@@]1(NC(=O)c2nc(S)no2)C[C@H]2CCCN[C@H]2C1

33
C8H20FN3Si
N -2.661 -1.457 -0.414
H -1.974 2.524 1.060
H -1.583 2.334 -2.009
C -0.507 2.408 -1.851
N 1.665 -2.439 1.782
H -2.680 -1.815 -1.358
H -1.003 -1.184 1.744
Si -0.029 1.636 -0.222
H 1.716 -2.583 -1.065
C -0.136 -0.870 1.160
H -2.460 0.374 0.252
C 0.202 -0.996 -1.275
H -2.135 -2.125 0.142
H -0.573 3.572 1.215
H -0.470 -1.739 -1.703
H 2.174 -1.023 -0.360
C 1.823 1.761 0.009
H 2.360 1.321 -0.833
N -1.999 -0.188 -0.451
H -0.657 2.082 2.149
H 2.168 1.273 0.922
H 1.207 -2.670 2.653
C -0.554 -0.192 -0.186
H 2.115 2.812 0.067
C 1.342 -1.702 -0.545
F -0.174 -3.147 0.528
H -0.226 3.463 -1.872
H 0.456 -0.202 1.787
C 0.728 -2.065 0.792
H 0.557 -0.371 -2.096
H 2.210 -3.237 1.485
C -0.890 2.528 1.181
H -0.013 1.916 -2.689
SMILES: C[Si](C)(C)[C@@]1(NN)CC[C@](N)(F)C1

41
C11H26N2OSi
H 0.870 -2.990 -1.114
H -3.443 -1.244 -2.091
H 0.238 -1.274 3.494
Si -1.330 -0.028 -1.735
H -3.096 1.666 -1.888
H 1.445 -2.218 1.630
H -2.608 1.497 -0.208
H -0.635 0.817 2.844
C 0.952 -0.640 2.967
H -0.412 -0.779 -3.906
C -0.849 0.145 -3.529
C -2.232 1.541 -1.231
H -0.849 -0.436 1.163
H 1.085 2.776 2.582
H 0.922 1.647 -1.384
H -2.113 -2.379 -1.812
H -1.726 0.384 -4.134
H 0.692 3.017 0.389
H 2.081 -1.119 -0.993
C -2.545 -1.430 -1.499
H 0.578 1.118 4.060
H -0.507 -1.955 0.401
H 1.177 -2.622 -2.678
H 2.019 -0.646 1.138
H 2.838 -0.262 3.276
H -1.613 2.434 -1.328
C -0.064 -0.987 0.639
C 1.117 1.805 2.086
H 2.037 0.899 -0.294
N 1.209 -1.022 -1.508
C 0.481 1.991 0.696
C 1.154 -1.170 1.556
H -0.604 1.934 0.797
N 0.692 -2.310 -1.848
C 0.967 1.088 -0.447
C 0.441 0.799 3.026
O 2.160 -0.784 3.712
H 2.183 1.576 1.972
H -2.855 -1.520 -0.456
C 0.257 -0.261 -0.678
H -0.117 0.941 -3.666
SMILES: C[Si](C)(C)[C@@]1(NN)CCCC[C@H](O)CC1

46
C13H27NO2S2Si
C -1.906 1.989 0.788
H 1.312 0.368 1.133
H 0.696 2.740 -3.854
H -2.928 -0.841 3.454
S 0.928 -1.322 -1.160
H -2.840 2.552 0.806
C 1.224 -1.104 2.753
H -1.687 -2.535 1.853
H -0.590 -1.578 3.830
S 3.971 1.297 -2.820
C -2.712 0.176 3.125
C 0.785 0.924 -2.717
C 0.063 -2.039 3.085
H -1.219 -1.162 -0.875
H 1.541 2.905 -2.317
H 3.146 3.006 -4.202
H -0.125 -2.882 1.114
H -4.495 -0.092 0.503
H -3.352 -0.400 -0.791
C 0.593 -0.055 1.832
H 1.871 0.786 -0.849
H 3.657 -0.733 -1.663
H 2.598 1.431 -4.777
O 1.840 -1.924 -0.234
O 0.469 -2.044 -2.310
H 0.604 0.278 -3.579
H -1.949 0.590 3.784
H -0.178 1.107 -2.240
Si -2.191 0.226 1.332
H -3.623 -1.619 0.460
H 0.388 -3.000 3.479
N -0.415 -0.808 -0.375
C 1.395 2.246 -3.176
H 2.884 -0.805 -3.252
C -3.530 -0.548 0.276
H 1.988 -1.654 2.206
H -3.620 0.768 3.259
H 1.681 -0.659 3.635
C -0.584 -0.767 1.099
H -1.196 2.504 1.436
C 1.698 0.185 -1.745
C 2.725 2.052 -3.888
H 0.218 0.779 2.431
C 3.039 -0.182 -2.370
C -0.661 -2.174 1.747
H -1.516 2.020 -0.230
SMILES: C[Si](C)(C)C1(NS(=O)(=O)[C@@H]2CCCSC2)CCCC1

36
C9H18N4O2S2Si
H 1.191 1.887 -1.142
H -2.965 1.492 -1.042
N 2.330 -1.203 4.452
S 1.309 -2.158 3.533
H -3.183 0.926 -2.692
H -0.379 2.416 -0.551
S 1.455 -1.928 0.477
C -2.156 -1.729 -1.289
C 1.965 -1.493 2.125
H 1.978 -0.175 -0.706
C 0.463 1.756 -0.338
H -1.486 -2.567 -1.103
Si -1.220 -0.170 -1.688
O 0.247 -2.655 0.675
N 1.152 -0.555 -0.267
H -0.815 -0.662 1.574
H -2.813 -1.988 -2.121
H 1.100 3.118 1.249
H -2.778 -1.599 -0.402
C -0.741 0.332 1.138
C -0.066 0.316 -0.244
N 2.892 -0.607 2.375
C -0.164 -0.400 -3.209
C 0.041 1.345 2.010
H -0.789 -0.609 -4.079
C -2.434 1.228 -1.959
H 0.422 0.493 -3.432
C 1.022 2.050 1.056
H 0.525 -1.237 -3.087
H -1.947 2.127 -2.337
O 2.599 -2.505 -0.137
H -0.648 2.059 2.459
N 3.074 -0.466 3.712
H -1.766 0.679 0.998
H 2.019 1.624 1.162
H 0.566 0.859 2.831
SMILES: C[Si](C)(C)C1(NS(=O)(=O)c2nnns2)CCCC1